Reaction thermochemistry (computed, gas phase, 298.15 K, from a machine-learned potential, ±3 kJ/mol)

reaction	reaction enthalpy (kJ/mol)	ΔG (kJ/mol)
CS(=O)(=O)CC=NCC(F)(F)F + ClCl → CS(=O)(=O)CC=NC(Cl)C(F)(F)F + Cl	-103	-100
CS(=O)(=O)CC=NCC(F)(F)F + [H][H] → CS(=O)(=O)CCNCC(F)(F)F	-92	-53
CS(=O)(=O)CC=NCC(F)(F)F + C → CC=NCC(F)(F)F + CS(C)(=O)=O	8	-3
CS(=O)(=O)CC=NCC(F)(F)F + ClCl → CS(=O)(=O)C(Cl)C=NCC(F)(F)F + Cl	-94	-91
CS(=O)(=O)CC=NCC(F)(F)F + C → CC(F)(F)F + CN=CCS(C)(=O)=O	0	-9